Calculated conformers (isolated molecules, atoms numbered as in the SMILES, hydrogens last, from a machine-learned potential, ±0.1 kcal/mol):

CO[C@H]1C[C@H]([Si](C)(C)C)C[C@@H]2CCCC[C@@H]21:

conformer: shape | ΔE (kcal/mol)
1: C1-O2-C3-C4 66°; C4-C5-Si6-C7 60°; O2 on C3 axial; Si6 on C5 equatorial; C12 on C11 equatorial; C15 on C16 axial; C10 on C11 axial; C3 on C16 equatorial | 0.00
2: C1-O2-C3-C4 80°; C4-C5-Si6-C7 -55° | 5.20
3: C1-O2-C3-C4 156°; C4-C5-Si6-C7 -62° | 6.08
4: C1-O2-C3-C4 -43°; C4-C5-Si6-C7 -65°; O2 on C3 axial; Si6 on C5 equatorial; C12 on C11 equatorial; C15 on C16 axial; C10 on C11 axial; C3 on C16 equatorial | 6.45

C[Si](C)(C)[C@H]1CC[C@H]2CN(C(F)(F)F)CC[C@H]2C1:

1: C1-Si2-C5-C6 62°; C9-N10-C11-F12 51°; Si2 on C5 equatorial; C9 on C8 axial; C16 on C17 equatorial; C7 on C8 equatorial; C11 on N10 axial; C18 on C17 axial | 0.00
2: C1-Si2-C5-C6 50°; C9-N10-C11-F12 177° | 2.82
3: C1-Si2-C5-C6 64°; C9-N10-C11-F12 -56° | 3.21
4: C1-Si2-C5-C6 51°; C9-N10-C11-F12 -179° | 5.10
5: C1-Si2-C5-C6 65°; C9-N10-C11-F12 179° | 5.56

C[Si](C)(C)[C@H]1CC[C@@H]2CN(C(F)(F)F)CC[C@H]2C1:

1: C1-Si2-C5-C6 176°; C9-N10-C11-F12 56°; Si2 on C5 equatorial; C9 on C8 equatorial; C16 on C17 equatorial; C7 on C8 equatorial; C11 on N10 equatorial; C18 on C17 equatorial | 0.00
2: C1-Si2-C5-C6 -179°; C9-N10-C11-F12 -171° | 5.88

C[Si](C)(C)[C@H]1CC[C@@H]2CN(C(F)(F)F)CC[C@@H]2C1:

1: C1-Si2-C5-C6 178°; C9-N10-C11-F12 64°; Si2 on C5 equatorial; C9 on C8 equatorial; C16 on C17 axial; C7 on C8 axial; C11 on N10 equatorial; C18 on C17 equatorial | 0.00
2: C1-Si2-C5-C6 60°; C9-N10-C11-F12 58° | 6.07

CS[C@H](N)C(=O)NCF:

1: C1-S2-C3-N4 -165°; S2-C3-N4-H14 51°; S2-C3-C5-O6 -86°; C3-C5-N7-C8 180°; C5-N7-C8-F9 -95° | 0.00
2: C1-S2-C3-N4 -66°; S2-C3-N4-H14 -178°; S2-C3-C5-O6 137°; C3-C5-N7-C8 177°; C5-N7-C8-F9 -88° | 0.73
3: C1-S2-C3-N4 66°; S2-C3-N4-H14 39°; S2-C3-C5-O6 99°; C3-C5-N7-C8 -7°; C5-N7-C8-F9 -78° | 0.79
4: C1-S2-C3-N4 73°; S2-C3-N4-H14 174°; S2-C3-C5-O6 127°; C3-C5-N7-C8 172°; C5-N7-C8-F9 -84° | 1.13
5: C1-S2-C3-N4 178°; S2-C3-N4-H14 62°; S2-C3-C5-O6 -131°; C3-C5-N7-C8 -172°; C5-N7-C8-F9 84° | 1.62

COC(=O)c1ccnc(OC(C)=O)c1:

1: C1-O2-C3-O4 1°; O2-C3-C5-C6 -179°; N8-C9-O10-C11 -109°; C9-O10-C11-C12 178° | 0.00
2: C1-O2-C3-O4 0°; O2-C3-C5-C6 1°; N8-C9-O10-C11 -81°; C9-O10-C11-C12 173° | 0.01
3: C1-O2-C3-O4 0°; O2-C3-C5-C6 2°; N8-C9-O10-C11 -94°; C9-O10-C11-C12 178° | 0.07
4: C1-O2-C3-O4 -1°; O2-C3-C5-C6 3°; N8-C9-O10-C11 -118°; C9-O10-C11-C12 179° | 0.14
5: C1-O2-C3-O4 1°; O2-C3-C5-C6 -176°; N8-C9-O10-C11 -111°; C9-O10-C11-C12 179° | 0.44